Calculated reaction thermochemistry (gas phase, 298.15 K, ±0.8 kcal/mol)

reaction: ΔH (kcal/mol)
- OB(O)OB(O)c1ncns1 + chlorine (ClCl) -> OB(O)OB(O)c1nc(Cl)ns1 + hydrogen chloride (Cl): -24.9
- OB(O)OB(O)c1ncns1 + nitric acid (O[N+](=O)[O-]) -> O=[N+]([O-])c1nsc(B(O)OB(O)O)n1 + water (O): -20.2
- NCn1cnnc1Cl + nitric acid (O[N+](=O)[O-]) -> NCn1c(Cl)nnc1[N+](=O)[O-] + water (O): -21.6
- NCn1cnnc1Cl + chlorine (ClCl) -> NCn1c(Cl)nnc1Cl + hydrogen chloride (Cl): -26.7
- NCn1cnnc1Cl + chlorine (ClCl) -> NC(Cl)n1cnnc1Cl + hydrogen chloride (Cl): -27.6
- Nc1ccc(CSCc2ccc(Cl)cc2)cc1 + hydrogen peroxide (OO) -> Nc1ccc(CS(=O)Cc2ccc(Cl)cc2)cc1 + water (O): -52.4
- Nc1ccc(CSCc2ccc(Cl)cc2)cc1 + chlorine (ClCl) -> Nc1ccc(CSC(Cl)c2ccc(Cl)cc2)cc1 + hydrogen chloride (Cl): -28.3
- Nc1ccc(CSCc2ccc(Cl)cc2)cc1 + nitric acid (O[N+](=O)[O-]) -> Nc1ccc(CSCc2ccc(Cl)c([N+](=O)[O-])c2)cc1 + water (O): -26.4
- Nc1ccc(CSCc2ccc(Cl)cc2)cc1 + chlorine (ClCl) -> Nc1ccc(CSCc2ccc(Cl)c(Cl)c2)cc1 + hydrogen chloride (Cl): -28.6